## Conformers, calculated (isolated molecules, atoms numbered as in the SMILES, hydrogens last, ±0.1 kcal/mol)

### CC(=O)[C@]1(OCCl)CCOC1

conformer,shape,relative energy (kcal/mol)
1,C1-C2-C4-O5 -175°; C2-C4-O5-C6 -67°; C4-O5-C6-Cl7 -101°,0.00
2,C1-C2-C4-O5 0°; C2-C4-O5-C6 166°; C4-O5-C6-Cl7 85°,0.12
3,C1-C2-C4-O5 -159°; C2-C4-O5-C6 43°; C4-O5-C6-Cl7 56°,0.70
4,C1-C2-C4-O5 -36°; C2-C4-O5-C6 -71°; C4-O5-C6-Cl7 -98°,1.02
5,C1-C2-C4-O5 70°; C2-C4-O5-C6 59°; C4-O5-C6-Cl7 -92°,1.76

### C[C@H]1CCN(P(C)C)[C@H]2CCOCC[C@@H]12

conformer,shape,relative energy (kcal/mol)
1,C4-N5-P6-C7 65°; C1 on C2 equatorial; P6 on N5 equatorial; C10 on C9 equatorial; C14 on C15 axial,0.00
2,C4-N5-P6-C7 -61°; C1 on C2 axial; P6 on N5 equatorial; C10 on C9 axial; C14 on C15 equatorial,1.28
3,C4-N5-P6-C7 -39°; C1 on C2 equatorial; P6 on N5 equatorial; C10 on C9 equatorial; C14 on C15 axial,1.98
4,C4-N5-P6-C7 -97°; C1 on C2 equatorial; P6 on N5 equatorial; C10 on C9 equatorial; C14 on C15 axial,3.37
5,C4-N5-P6-C7 41°; C1 on C2 axial; P6 on N5 equatorial; C10 on C9 axial; C14 on C15 equatorial,3.66